Dissociation curves (calculated, gas phase, molecules kept rigid in the shapes that they have in contact, zero with the same shapes far apart, ±0.004 eV):

C[C@@H](Cl)CCl and CSC (dimethyl sulfide), Cl···S:

distance (Å),energy (eV)
3.53,-0.117
3.73,-0.171
3.93,-0.185
4.13,-0.176
4.33,-0.158
4.63,-0.124
4.93,-0.093
5.43,-0.055
5.93,-0.032
6.93,-0.011
7.93,-0.004
9.93,-0.001

N#C/C=C/[SiH3] and CBr (bromomethane), H···Br:

distance (Å),energy (eV)
2.54,-0.093
2.74,-0.161
2.94,-0.177
3.14,-0.168
3.34,-0.149
3.64,-0.118
3.94,-0.091
4.44,-0.058
4.94,-0.038
5.94,-0.018
6.94,-0.010
8.94,-0.004

SC1=CCCC1 and Cc1ccccc1 (toluene), S···C:

distance (Å),energy (eV)
3.32,-0.134
3.52,-0.227
3.72,-0.249
3.92,-0.236
4.12,-0.210
4.42,-0.165
4.72,-0.125
5.22,-0.077
5.72,-0.047
6.72,-0.019
7.72,-0.010
9.72,-0.003

NC[C@@H]1CS1 and Nc1ccccc1 (aniline), N···H:

distance (Å),energy (eV)
1.76,-0.187
1.96,-0.315
2.16,-0.344
2.36,-0.328
2.56,-0.292
2.86,-0.232
3.16,-0.178
3.66,-0.111
4.16,-0.069
5.16,-0.027
6.16,-0.011
8.16,-0.003

CN (methylamine) and C#C (acetylene), N···H:

distance (Å),energy (eV)
1.82,-0.074
2.02,-0.162
2.22,-0.183
2.42,-0.172
2.62,-0.151
2.92,-0.116
3.22,-0.086
3.72,-0.053
4.22,-0.033
5.22,-0.015
6.22,-0.007
8.22,-0.002

OC[C@@H](F)Cl and CC (ethane), Cl···C:

distance (Å),energy (eV)
3.48,-0.043
3.68,-0.082
3.88,-0.091
4.08,-0.086
4.28,-0.075
4.58,-0.057
4.88,-0.041
5.38,-0.022
5.88,-0.012
6.88,-0.004
7.88,-0.002
9.88,0.000